Conformers (computed, gas phase, atoms numbered as in the SMILES, hydrogens last, from a machine-learned potential, ±0.4 kJ/mol):

**COc1cc(C)cc([Si](C)(C)C)c1**

| conformer | shape | relative energy (kJ/mol) |
| --- | --- | --- |
| 1 | C1-O2-C3-C4 -180°; C7-C8-Si9-C10 120° | 0.0 |
| 2 | C1-O2-C3-C4 180°; C7-C8-Si9-C10 -180° | 0.2 |
| 3 | C1-O2-C3-C4 180°; C7-C8-Si9-C10 13° | 0.2 |
| 4 | C1-O2-C3-C4 0°; C7-C8-Si9-C10 178° | 0.3 |
| 5 | C1-O2-C3-C4 0°; C7-C8-Si9-C10 -179° | 0.4 |

**c1nc2c([nH]1)[C@H]1CCCCCC[C@H]1CC2**

| conformer | shape | relative energy (kJ/mol) |
| --- | --- | --- |
| 1 | differs in other angles | 0.0 |
| 2 | differs in other angles | 6.3 |
| 3 | differs in other angles | 7.0 |
| 4 | differs in other angles | 9.4 |
| 5 | differs in other angles | 15.0 |

**C#CCC(O)(O)Cc1ccc(C)cc1**

| conformer | shape | relative energy (kJ/mol) |
| --- | --- | --- |
| 1 | C2-C3-C4-O5 -62°; C3-C4-O5-H18 -65°; C3-C4-O6-H19 -172°; C3-C4-C7-C8 169°; C4-C7-C8-C9 -96° | 0.0 |
| 2 | C2-C3-C4-O5 64°; C3-C4-O5-H18 -167°; C3-C4-O6-H19 -75°; C3-C4-C7-C8 170°; C4-C7-C8-C9 82° | 0.0 |
| 3 | C2-C3-C4-O5 62°; C3-C4-O5-H18 -46°; C3-C4-O6-H19 53°; C3-C4-C7-C8 -52°; C4-C7-C8-C9 -75° | 1.2 |
| 4 | C2-C3-C4-O5 61°; C3-C4-O5-H18 -53°; C3-C4-O6-H19 46°; C3-C4-C7-C8 52°; C4-C7-C8-C9 -105° | 1.3 |
| 5 | C2-C3-C4-O5 175°; C3-C4-O5-H18 -178°; C3-C4-O6-H19 167°; C3-C4-C7-C8 180°; C4-C7-C8-C9 -87° | 3.9 |